# Conformers of CSc1cccc(NCS)c1 (calculated, isolated molecules, atoms numbered as in the SMILES, hydrogens last, ±0.004 eV)

conformer: shape | energy above the lowest (eV)
1: C1-S2-C3-C4 -1°; C6-C7-N8-C9 159°; C7-N8-C9-S10 -68°; N8-C9-S10-H21 62° | 0.000
2: C1-S2-C3-C4 1°; C6-C7-N8-C9 -26°; C7-N8-C9-S10 -67°; N8-C9-S10-H21 62° | 0.010
3: C1-S2-C3-C4 57°; C6-C7-N8-C9 158°; C7-N8-C9-S10 -67°; N8-C9-S10-H21 64° | 0.051
4: C1-S2-C3-C4 -62°; C6-C7-N8-C9 -25°; C7-N8-C9-S10 -68°; N8-C9-S10-H21 63° | 0.055
5: C1-S2-C3-C4 -59°; C6-C7-N8-C9 -19°; C7-N8-C9-S10 -63°; N8-C9-S10-H21 -75° | 0.098